## Electron affinities of radicals, computed (isolated molecules, 298.15 K, ±0.02 eV)

{"radical": "N#C[CH]CCCCC#N", "anion": "N#C[CH-]CCCCC#N", "electron_affinity_ev": 1.832}